# Bond strengths (computed, gas phase, 298.15 K, some bonds left out, ±0.5 kcal/mol)

## CSc1csc(F)n1

| bond | radicals formed | bond dissociation enthalpy (kcal/mol) |
| --- | --- | --- |
| C-S | methyl radical ([CH3]) + Fc1nc([S])cs1 | 66.9 |
| C-S | C[S] + Fc1n[c]cs1 | 88.5 |
| C-F | CSc1cs[c]n1 + fluorine atom ([F]) | 122.4 |
| C-H | [CH2]Sc1csc(F)n1 + hydrogen atom ([H]) | 94.8 |
| C-H | CSc1[c]sc(F)n1 + hydrogen atom ([H]) | 119.6 |

## NC=COP(=O)(O)O

| bond | radicals formed | bond dissociation enthalpy (kcal/mol) |
| --- | --- | --- |
| C-N | amino radical ([NH2]) + [CH]=COP(=O)(O)O | 106.9 |
| C-O | [CH]=CN + [O]P(=O)(O)O | 107.3 |
| O-P | NC=C[O] + O=[P](O)O | 76.7 |
| O-P | NC=CO[P](=O)O + hydroxyl radical ([OH]) | 125.0 |
| N-H | [NH]C=COP(=O)(O)O + hydrogen atom ([H]) | 82.9 |
| C-H | N[C]=COP(=O)(O)O + hydrogen atom ([H]) | 107.1 |
| C-H | NC=[C]OP(=O)(O)O + hydrogen atom ([H]) | 114.4 |
| O-H | NC=COP([O])(=O)O + hydrogen atom ([H]) | 84.7 |

## C#CCOOC

| bond | radicals formed | bond dissociation enthalpy (kcal/mol) |
| --- | --- | --- |
| C-O | C#C[CH2] + CO[O] | 54.9 |
| O-O | C#CC[O] + methoxy radical (C[O]) | 39.3 |
| C-O | C#CCO[O] + methyl radical ([CH3]) | 68.4 |
| C-H | [C]#CCOOC + hydrogen atom ([H]) | 133.2 |

## CS(=O)(=O)CC(N)CS

| bond | radicals formed | bond dissociation enthalpy (kcal/mol) |
| --- | --- | --- |
| C-S | methyl radical ([CH3]) + NC(CS)C[S](=O)=O | 72.0 |
| C-S | C[S](=O)=O + [CH2]C(N)CS | 73.3 |
| C-C | [CH2]S(C)(=O)=O + N[CH]CS | 85.7 |
| C-N | CS(=O)(=O)C[CH]CS + amino radical ([NH2]) | 85.7 |
| C-C | CS(=O)(=O)C[CH]N + [CH2]S | 74.2 |
| C-S | [CH2]C(N)CS(C)(=O)=O + sulfanyl radical ([SH]) | 77.1 |
| C-H | [CH2]S(=O)(=O)CC(N)CS + hydrogen atom ([H]) | 104.8 |
| C-H | CS(=O)(=O)[CH]C(N)CS + hydrogen atom ([H]) | 101.3 |
| C-H | CS(=O)(=O)C[C](N)CS + hydrogen atom ([H]) | 88.2 |
| N-H | CS(=O)(=O)CC([NH])CS + hydrogen atom ([H]) | 101.7 |
| C-H | CS(=O)(=O)CC(N)[CH]S + hydrogen atom ([H]) | 95.5 |
| S-H | CS(=O)(=O)CC(N)C[S] + hydrogen atom ([H]) | 88.0 |

## CC(C)(C)CNCBr

| bond | radicals formed | bond dissociation enthalpy (kcal/mol) |
| --- | --- | --- |
| C-C | methyl radical ([CH3]) + C[C](C)CNCBr | 87.6 |
| C-C | tert-butyl radical (C[C](C)C) + [CH2]NCBr | 81.4 |
| C-N | [CH2]C(C)(C)C + [NH]CBr | 88.8 |
| C-N | CC(C)(C)C[NH] + [CH2]Br | 87.5 |
| C-Br | [CH2]NCC(C)(C)C + bromine atom ([Br]) | 69.0 |
| C-H | [CH2]C(C)(C)CNCBr + hydrogen atom ([H]) | 102.6 |
| C-H | CC(C)(C)[CH]NCBr + hydrogen atom ([H]) | 94.2 |
| N-H | CC(C)(C)C[N]CBr + hydrogen atom ([H]) | 98.6 |
| C-H | CC(C)(C)CN[CH]Br + hydrogen atom ([H]) | 97.2 |

## NCc1ncc[nH]1

| bond | radicals formed | bond dissociation enthalpy (kcal/mol) |
| --- | --- | --- |
| C-N | amino radical ([NH2]) + [CH2]c1ncc[nH]1 | 75.2 |
| C-C | [CH2]N + [c]1ncc[nH]1 | 103.6 |
| N-H | [NH]Cc1ncc[nH]1 + hydrogen atom ([H]) | 99.8 |
| C-H | N[CH]c1ncc[nH]1 + hydrogen atom ([H]) | 81.8 |
| C-H | NCc1n[c]c[nH]1 + hydrogen atom ([H]) | 117.4 |
| C-H | NCc1nc[c][nH]1 + hydrogen atom ([H]) | 120.1 |
| N-H | NCC1=NC=C[N]1 + hydrogen atom ([H]) | 95.3 |

## COc1cc(C#N)no1

| bond | radicals formed | bond dissociation enthalpy (kcal/mol) |
| --- | --- | --- |
| C-O | methyl radical ([CH3]) + N#Cc1cc([O])on1 | 58.8 |
| C-O | methoxy radical (C[O]) + N#Cc1c[c]on1 | 110.8 |
| C-C | COc1c[c]no1 + [C]#N | 132.3 |
| C-H | [CH2]Oc1cc(C#N)no1 + hydrogen atom ([H]) | 100.4 |
| C-H | COc1[c]c(C#N)no1 + hydrogen atom ([H]) | 123.3 |

## [N-]=[N+]=NCCCN

| bond | radicals formed | bond dissociation enthalpy (kcal/mol) |
| --- | --- | --- |
| C-N | [N]=[N+]=[N-] + [CH2]CCN | 73.2 |
| C-C | [CH2]N=[N+]=[N-] + [CH2]CN | 82.4 |
| C-C | [CH2]CN=[N+]=[N-] + [CH2]N | 83.9 |
| C-N | [CH2]CCN=[N+]=[N-] + amino radical ([NH2]) | 86.6 |
| C-H | [N-]=[N+]=N[CH]CCN + hydrogen atom ([H]) | 91.3 |
| C-H | [N-]=[N+]=NC[CH]CN + hydrogen atom ([H]) | 99.9 |
| C-H | [N-]=[N+]=NCC[CH]N + hydrogen atom ([H]) | 91.9 |
| N-H | [N-]=[N+]=NCCC[NH] + hydrogen atom ([H]) | 99.5 |